Conformers, calculated (isolated molecules, atoms numbered as in the SMILES, hydrogens last, ±0.1 kcal/mol)

**C=C[C@@H]1[C@@H]2C[C@@H](C(C)C)SCO[C@H]2CCC[C@H]1C(=O)OC**

| conformer | shape | energy above the lowest (kcal/mol) |
| --- | --- | --- |
| 1 | C1-C2-C3-C4 128°; C5-C6-C7-C8 75°; C16-C17-C18-O19 84°; C17-C18-O20-C21 177° | 0.00 |
| 2 | C1-C2-C3-C4 128°; C5-C6-C7-C8 -57°; C16-C17-C18-O19 82°; C17-C18-O20-C21 178° | 0.27 |
| 3 | C1-C2-C3-C4 -116°; C5-C6-C7-C8 -160°; C16-C17-C18-O19 81°; C17-C18-O20-C21 178° | 0.56 |
| 4 | C1-C2-C3-C4 127°; C5-C6-C7-C8 -171°; C16-C17-C18-O19 -92°; C17-C18-O20-C21 -179° | 1.18 |
| 5 | C1-C2-C3-C4 -111°; C5-C6-C7-C8 -160°; C16-C17-C18-O19 -101°; C17-C18-O20-C21 180° | 1.61 |

**CSC/C(O)=C\CCl**

| conformer | shape | energy above the lowest (kcal/mol) |
| --- | --- | --- |
| 1 | C1-S2-C3-C4 62°; S2-C3-C4-O5 48°; C3-C4-O5-H14 -20°; C4-C6-C7-Cl8 92° | 0.00 |
| 2 | C1-S2-C3-C4 -62°; S2-C3-C4-O5 -46°; C3-C4-O5-H14 19°; C4-C6-C7-Cl8 95° | 0.85 |
| 3 | C1-S2-C3-C4 69°; S2-C3-C4-O5 73°; C3-C4-O5-H14 -174°; C4-C6-C7-Cl8 115° | 2.51 |
| 4 | C1-S2-C3-C4 58°; S2-C3-C4-O5 -100°; C3-C4-O5-H14 -179°; C4-C6-C7-Cl8 97° | 2.80 |
| 5 | C1-S2-C3-C4 71°; S2-C3-C4-O5 75°; C3-C4-O5-H14 -177°; C4-C6-C7-Cl8 -106° | 2.80 |

**CC(=O)Oc1cncnc1**

| conformer | shape | energy above the lowest (kcal/mol) |
| --- | --- | --- |
| 1 | C1-C2-O4-C5 -178°; C2-O4-C5-C6 128° | 0.00 |
| 2 | C1-C2-O4-C5 0°; C2-O4-C5-C6 92° | 4.89 |

**O=C(COC(F)(F)F)N[C@@H]1CCCN1**

| conformer | shape | energy above the lowest (kcal/mol) |
| --- | --- | --- |
| 1 | O1-C2-C3-O4 176°; C2-C3-O4-C5 -104°; C3-O4-C5-F6 56°; O1-C2-N9-C10 2°; C2-N9-C10-C11 -77° | 0.00 |
| 2 | O1-C2-C3-O4 176°; C2-C3-O4-C5 -106°; C3-O4-C5-F6 -64°; O1-C2-N9-C10 -2°; C2-N9-C10-C11 175° | 0.52 |
| 3 | O1-C2-C3-O4 -175°; C2-C3-O4-C5 -174°; C3-O4-C5-F6 -179°; O1-C2-N9-C10 6°; C2-N9-C10-C11 -169° | 0.69 |
| 4 | O1-C2-C3-O4 174°; C2-C3-O4-C5 175°; C3-O4-C5-F6 59°; O1-C2-N9-C10 -2°; C2-N9-C10-C11 -87° | 2.02 |
| 5 | O1-C2-C3-O4 178°; C2-C3-O4-C5 177°; C3-O4-C5-F6 -61°; O1-C2-N9-C10 -1°; C2-N9-C10-C11 59° | 2.57 |

**CC(=O)n1cc(C(=O)O)cn1**

| conformer | shape | energy above the lowest (kcal/mol) |
| --- | --- | --- |
| 1 | C1-C2-N4-C5 -180°; C5-C6-C7-O8 178°; C6-C7-O9-H16 180° | 0.00 |
| 2 | C1-C2-N4-C5 0°; C5-C6-C7-O8 0°; C6-C7-O9-H16 -180° | 5.64 |
| 3 | C1-C2-N4-C5 0°; C5-C6-C7-O8 -179°; C6-C7-O9-H16 180° | 5.78 |
| 4 | C1-C2-N4-C5 180°; C5-C6-C7-O8 -180°; C6-C7-O9-H16 1° | 6.14 |
| 5 | C1-C2-N4-C5 180°; C5-C6-C7-O8 -1°; C6-C7-O9-H16 0° | 6.55 |

**CC(=O)c1ccnc(/C=N/O)c1C**

| conformer | shape | energy above the lowest (kcal/mol) |
| --- | --- | --- |
| 1 | C1-C2-C4-C5 -34°; N7-C8-C9-N10 -165°; C9-N10-O11-H20 -179° | 0.00 |
| 2 | C1-C2-C4-C5 130°; N7-C8-C9-N10 -169°; C9-N10-O11-H20 -179° | 0.57 |
| 3 | C1-C2-C4-C5 31°; N7-C8-C9-N10 -26°; C9-N10-O11-H20 -180° | 2.36 |